# Calculated effects of one substituent (gas phase, 298.15 K, ±2 kJ/mol)

## Bond dissociation enthalpy

substituent: molecule, product, bond dissociation enthalpy (kJ/mol)
amino: CN(C)c1ccc2cc(N)oc2c1, CN(C)c1[c]cc2cc(N)oc2c1 + [H], 466
phenyl: CN(C)c1ccc2cc(-c3ccccc3)oc2c1, CN(C)c1[c]cc2cc(-c3ccccc3)oc2c1 + [H], 466
carboxy: CN(C)c1ccc2cc(C(=O)O)oc2c1, CN(C)c1[c]cc2cc(C(=O)O)oc2c1 + [H], 467
methylsulfonyl: CN(C)c1ccc2cc(S(C)(=O)=O)oc2c1, CN(C)c1[c]cc2cc(S(C)(=O)=O)oc2c1 + [H], 467
cyano: CN(C)c1ccc2cc(C#N)oc2c1, CN(C)c1[c]cc2cc(C#N)oc2c1 + [H], 468

dihydroxyboryl: CSCc1cccc(B(O)O)c1, [CH2]SC + OB(O)c1c[c]ccc1, 401
vinyl: C=Cc1cccc(CSC)c1, C=Cc1c[c]ccc1 + [CH2]SC, 401
4-aminophenyl: CSCc1cccc(-c2ccc(N)cc2)c1, [CH2]SC + Nc1ccc(-c2c[c]ccc2)cc1, 402
hydroxy: CSCc1cccc(O)c1, [CH2]SC + Oc1c[c]ccc1, 402
nitroamino: CSCc1cccc(N[N+](=O)[O-])c1, [CH2]SC + O=[N+]([O-])Nc1c[c]ccc1, 406

## Deprotonation enthalpy

substituent: molecule, product, deprotonation enthalpy (kJ/mol)
nitro: O=C(O)CNC(=O)NC[N+](=O)[O-], O=C(O)CNC(=O)N[CH-][N+](=O)[O-], 1394
carboxy: O=C(O)CNC(=O)NCC(=O)O, O=C(O)[CH-]NC(=O)NCC(=O)O, 1424
formyl: O=CCNC(=O)NCC(=O)O, O=C[CH-]NC(=O)NCC(=O)O, 1431
carbamoyl: NC(=O)CNC(=O)NCC(=O)O, NC(=O)[CH-]NC(=O)NCC(=O)O, 1452
methylsulfonyl: CS(=O)(=O)CNC(=O)NCC(=O)O, CS(=O)(=O)[CH-]NC(=O)NCC(=O)O, 1484